# Vibrations, calculated (gas phase, harmonic)

## CC(=O)OCc1cccc(C#N)c1, C10H9NO2

Frequencies (harmonic, cm-1): 19, 51, 71, 85, 132, 137, 177, 239, 303, 365, 386, 433, 461, 486, 555, 561, 605, 629, 678, 707, 742, 818, 851, 918, 935, 952, 987, 1007, 1018, 1032, 1065, 1073, 1120, 1174, 1192, 1266, 1275, 1289, 1333, 1347, 1400, 1420, 1470, 1481, 1488, 1499, 1522, 1632, 1655, 1798, 2281, 3067, 3091, 3143, 3151, 3183, 3191, 3196, 3208, 3216
Zero-point energy: 446 kJ/mol
Entropy at 298.15 K (vibrations below 60 cm^-1 counted as 60): 459.8 J/(mol K)
Rotational constants (GHz): 1.621, 0.427, 0.381

## CO[C@@H]1C=C[C@H](C(C)C)C=C1, C10H16O

Frequencies (harmonic, cm-1): 57, 70, 114, 148, 178, 216, 235, 251, 276, 315, 330, 359, 421, 460, 522, 558, 578, 648, 736, 748, 845, 901, 926, 933, 935, 975, 977, 1001, 1004, 1009, 1033, 1098, 1122, 1126, 1160, 1183, 1186, 1209, 1218, 1225, 1280, 1323, 1361, 1365, 1372, 1395, 1407, 1420, 1423, 1447, 1473, 1492, 1494, 1500, 1511, 1514, 1521, 1683, 1727, 2980, 3011, 3016, 3031, 3033, 3035, 3071, 3104, 3108, 3110, 3116, 3140, 3141, 3154, 3171, 3176
Zero-point energy: 630 kJ/mol
Entropy at 298.15 K (vibrations below 60 cm^-1 counted as 60): 439.3 J/(mol K)
Rotational constants (GHz): 1.991, 0.730, 0.696

## CO[C@@H]1C=C[C@@H](C(C)C)C=C1, C10H16O

Frequencies (harmonic, cm-1): 33, 67, 90, 132, 148, 218, 227, 247, 284, 318, 352, 363, 437, 468, 504, 527, 575, 683, 726, 760, 845, 892, 926, 932, 935, 973, 979, 988, 1011, 1013, 1031, 1098, 1120, 1127, 1160, 1182, 1187, 1208, 1217, 1224, 1279, 1325, 1361, 1363, 1372, 1397, 1407, 1420, 1424, 1446, 1473, 1493, 1496, 1499, 1512, 1517, 1521, 1684, 1726, 2978, 3013, 3015, 3031, 3034, 3038, 3073, 3105, 3107, 3111, 3116, 3141, 3141, 3153, 3171, 3175
Zero-point energy: 630 kJ/mol
Entropy at 298.15 K (vibrations below 60 cm^-1 counted as 60): 443.7 J/(mol K)
Rotational constants (GHz): 2.496, 0.633, 0.609